Bond dissociation enthalpy by substituent, computed (isolated molecules, 298.15 K, ±0.6 kcal/mol)

substituent: molecule; product; bond dissociation enthalpy (kcal/mol)
cyclopropyl: CC(=O)OCN(C)C(=O)CC1CC1; [CH2]N(COC(C)=O)C(=O)CC1CC1 + [H]; 93.5
benzyl: CC(=O)OCN(C)C(=O)CCc1ccccc1; [CH2]N(COC(C)=O)C(=O)CCc1ccccc1 + [H]; 93.7
carbamoyl: CC(=O)OCN(C)C(=O)CC(N)=O; [CH2]N(COC(C)=O)C(=O)CC(N)=O + [H]; 93.8
acetamido: CC(=O)NCC(=O)N(C)COC(C)=O; [CH2]N(COC(C)=O)C(=O)CNC(C)=O + [H]; 94.1
trifluoromethyl: CC(=O)OCN(C)C(=O)CC(F)(F)F; [CH2]N(COC(C)=O)C(=O)CC(F)(F)F + [H]; 94.4
ethyl: CCCC(=O)N(C)COC(C)=O; [CH2]N(COC(C)=O)C(=O)CCC + [H]; 94.5
vinyl: C=CCC(=O)N(C)COC(C)=O; [CH2]N(COC(C)=O)C(=O)CC=C + [H]; 94.5
methyl: CCC(=O)N(C)COC(C)=O; [CH2]N(COC(C)=O)C(=O)CC + [H]; 94.5
acetyl: CC(=O)CC(=O)N(C)COC(C)=O; [CH2]N(COC(C)=O)C(=O)CC(C)=O + [H]; 94.7
methylsulfonyl: CC(=O)OCN(C)C(=O)CS(C)(=O)=O; [CH2]N(COC(C)=O)C(=O)CS(C)(=O)=O + [H]; 94.8
mercapto: CC(=O)OCN(C)C(=O)CS; [CH2]N(COC(C)=O)C(=O)CS + [H]; 94.8
isopropyl: CC(=O)OCN(C)C(=O)CC(C)C; [CH2]N(COC(C)=O)C(=O)CC(C)C + [H]; 95.0
aminomethyl: CC(=O)OCN(C)C(=O)CCN; [CH2]N(COC(C)=O)C(=O)CCN + [H]; 95.0
carboxymethyl: CC(=O)OCN(C)C(=O)CCC(=O)O; [CH2]N(COC(C)=O)C(=O)CCC(=O)O + [H]; 95.0
ethynyl: C#CCC(=O)N(C)COC(C)=O; C#CCC(=O)N([CH2])COC(C)=O + [H]; 95.1
methylthio: CSCC(=O)N(C)COC(C)=O; [CH2]N(COC(C)=O)C(=O)CSC + [H]; 95.1
fluoro: CC(=O)OCN(C)C(=O)CF; [CH2]N(COC(C)=O)C(=O)CF + [H]; 95.1
cyanomethyl: CC(=O)OCN(C)C(=O)CCC#N; [CH2]N(COC(C)=O)C(=O)CCC#N + [H]; 95.3
hydroxy: CC(=O)OCN(C)C(=O)CO; [CH2]N(COC(C)=O)C(=O)CO + [H]; 95.5
carboxy: CC(=O)OCN(C)C(=O)CC(=O)O; [CH2]N(COC(C)=O)C(=O)CC(=O)O + [H]; 96.4